Reaction enthalpies from bond strengths (calculated, gas phase, 298.15 K, bond dissociation enthalpies in kJ/mol, from a machine-learned potential, ±2 kJ/mol):

C=C(C)C(N)(O)Cc1ccccc1 + hydrogen, [H][H] → ammonia, N + C=C(C)C(O)Cc1ccccc1: ΔH -41 kJ/mol
  broken: N-C in C=C(C)C(N)(O)Cc1ccccc1 315, H-H in hydrogen, [H][H] 435
  formed: N-H in ammonia, N 449, C-H in C=C(C)C(O)Cc1ccccc1 342

FC(F)(F)OC1CCN=N1 + methane, C → COC(F)(F)F + C1CN=NC1: ΔH 24 kJ/mol
  broken: O-C in FC(F)(F)OC1CCN=N1 352, C-H in methane, C 438
  formed: O-C in COC(F)(F)F 407, C-H in C1CN=NC1 359